# Reaction thermochemistry (calculated, isolated molecules, 298.15 K, ±0.03 eV)

| reaction | ΔH (eV) | ΔG (eV) |
| --- | --- | --- |
| O=C(CBr)Nc1cccc(-c2ccccc2)c1 + hydrogen chloride (Cl) -> O=C(CCl)Nc1cccc(-c2ccccc2)c1 + hydrogen bromide (Br) | 0.085 | 0.081 |
| OCCOC(=S)Cc1ccc(F)cc1 + nitric acid (O[N+](=O)[O-]) -> O=[N+]([O-])c1cc(F)ccc1CC(=S)OCCO + water (O) | -1.077 | -1.020 |
| CC(C)C1CC(Br)N1 + ammonia (N) -> CC(C)C1CC(N)N1 + hydrogen bromide (Br) | 0.166 | 0.198 |
| CCNc1cccc(F)c1 + chlorine (ClCl) -> CCNc1cc(F)ccc1Cl + hydrogen chloride (Cl) | -1.311 | -1.288 |